# Calculated conformers (isolated molecules, atoms numbered as in the SMILES, hydrogens last, from a machine-learned potential, ±0.1 kcal/mol)

## COC(=O)[C@H]1CCC[C@H]2C[C@@H](Cc3ccc(Cl)c(S)c3)O[C@]21NO

conformer,shape,ΔE (kcal/mol)
1,C1-O2-C3-O4 -5°; O2-C3-C5-C6 169°; C10-C11-C12-C13 177°; C11-C12-C13-C14 -79°; C16-C18-S19-H43 2°,0.00
2,C1-O2-C3-O4 1°; O2-C3-C5-C6 -7°; C10-C11-C12-C13 -66°; C11-C12-C13-C14 105°; C16-C18-S19-H43 1°; C3 on C5 equatorial; C10 on C9 equatorial; O21 on C22 axial; N23 on C22 equatorial; hydrogen bond N23-H···O4 2.10 Å,0.92
3,C1-O2-C3-O4 -2°; O2-C3-C5-C6 171°; C10-C11-C12-C13 -67°; C11-C12-C13-C14 104°; C16-C18-S19-H43 4°; C3 on C5 equatorial; C10 on C9 equatorial; O21 on C22 axial; N23 on C22 equatorial,1.18
4,C1-O2-C3-O4 -2°; O2-C3-C5-C6 172°; C10-C11-C12-C13 -69°; C11-C12-C13-C14 105°; C16-C18-S19-H43 1°; C3 on C5 equatorial; C10 on C9 equatorial; O21 on C22 axial; N23 on C22 equatorial,1.18
5,C1-O2-C3-O4 3°; O2-C3-C5-C6 -37°; C10-C11-C12-C13 -67°; C11-C12-C13-C14 -75°; C16-C18-S19-H43 3°; C3 on C5 equatorial; C10 on C9 equatorial; O21 on C22 axial; N23 on C22 equatorial; hydrogen bond O24-H···O4 2.13 Å,3.61

## COC(=O)[C@H]1CCC[C@H]2C[C@](O)(/C=N\O)CC[C@@H]21

conformer,shape,ΔE (kcal/mol)
1,C1-O2-C3-O4 0°; O2-C3-C5-C6 115°; C10-C11-O12-H32 -69°; C10-C11-C13-N14 72°; C13-N14-O15-H34 177°; C3 on C5 equatorial; C10 on C9 equatorial; C17 on C18 equatorial; C8 on C9 equatorial; O12 on C11 equatorial; C13 on C11 axial; C5 on C18 equatorial; hydrogen bond O12-H···O15 1.99 Å,0.00
2,C1-O2-C3-O4 0°; O2-C3-C5-C6 122°; C10-C11-O12-H32 -69°; C10-C11-C13-N14 72°; C13-N14-O15-H34 177°; C3 on C5 equatorial; C10 on C9 equatorial; C17 on C18 equatorial; C8 on C9 equatorial; O12 on C11 equatorial; C13 on C11 axial; C5 on C18 equatorial; hydrogen bond O12-H···O15 2.00 Å,0.03
3,C1-O2-C3-O4 0°; O2-C3-C5-C6 -69°; C10-C11-O12-H32 -70°; C10-C11-C13-N14 72°; C13-N14-O15-H34 176°; C3 on C5 equatorial; C10 on C9 equatorial; C17 on C18 equatorial; C8 on C9 equatorial; O12 on C11 equatorial; C13 on C11 axial; C5 on C18 equatorial; hydrogen bond O12-H···O15 1.99 Å,0.45
4,C1-O2-C3-O4 0°; O2-C3-C5-C6 -66°; C10-C11-O12-H32 -172°; C10-C11-C13-N14 167°; C13-N14-O15-H34 -177°; C3 on C5 equatorial; C10 on C9 equatorial; C17 on C18 equatorial; C8 on C9 equatorial; O12 on C11 equatorial; C13 on C11 axial; C5 on C18 equatorial; hydrogen bond O12-H···O15 1.99 Å,0.62
5,C1-O2-C3-O4 0°; O2-C3-C5-C6 -69°; C10-C11-O12-H32 -58°; C10-C11-C13-N14 -153°; C13-N14-O15-H34 180°; C3 on C5 equatorial; C10 on C9 equatorial; C17 on C18 equatorial; C8 on C9 equatorial; O12 on C11 equatorial; C13 on C11 axial; C5 on C18 equatorial,5.44

## COC(=O)[C@H]1CCC[C@H]2C[C@@](O)(/C=N/O)CC[C@H]21

conformer,shape,ΔE (kcal/mol)
1,C1-O2-C3-O4 1°; O2-C3-C5-C6 -14°; C10-C11-O12-H32 -180°; C10-C11-C13-N14 137°; C13-N14-O15-H34 179°; C3 on C5 equatorial; C10 on C9 equatorial; C17 on C18 axial; C8 on C9 axial; O12 on C11 equatorial; C13 on C11 axial; C5 on C18 equatorial,0.00
2,C1-O2-C3-O4 -1°; O2-C3-C5-C6 171°; C10-C11-O12-H32 104°; C10-C11-C13-N14 -104°; C13-N14-O15-H34 179°; C3 on C5 equatorial; C10 on C9 equatorial; C17 on C18 axial; C8 on C9 axial; O12 on C11 equatorial; C13 on C11 axial; C5 on C18 equatorial; hydrogen bond O12-H···N14 2.04 Å,0.11
3,C1-O2-C3-O4 0°; O2-C3-C5-C6 -13°; C10-C11-O12-H32 104°; C10-C11-C13-N14 -103°; C13-N14-O15-H34 179°; C3 on C5 equatorial; C10 on C9 equatorial; C17 on C18 axial; C8 on C9 axial; O12 on C11 equatorial; C13 on C11 axial; C5 on C18 equatorial; hydrogen bond O12-H···N14 2.04 Å,1.05
4,C1-O2-C3-O4 0°; O2-C3-C5-C6 -14°; C10-C11-O12-H32 65°; C10-C11-C13-N14 -28°; C13-N14-O15-H34 -179°; C3 on C5 equatorial; C10 on C9 equatorial; C17 on C18 axial; C8 on C9 axial; O12 on C11 equatorial; C13 on C11 axial; C5 on C18 equatorial,1.40

## COC(=O)[C@H]1CCC[C@H]2C[C@@](O)(/C=N\O)CC[C@@H]21

conformer,shape,ΔE (kcal/mol)
1,C1-O2-C3-O4 1°; O2-C3-C5-C6 95°; C10-C11-O12-H32 169°; C10-C11-C13-N14 -165°; C13-N14-O15-H34 177°; C3 on C5 equatorial; C10 on C9 equatorial; C17 on C18 equatorial; C8 on C9 equatorial; O12 on C11 axial; C13 on C11 equatorial; C5 on C18 equatorial; hydrogen bond O12-H···O15 1.95 Å,0.00
2,C1-O2-C3-O4 0°; O2-C3-C5-C6 -69°; C10-C11-O12-H32 169°; C10-C11-C13-N14 -165°; C13-N14-O15-H34 177°; C3 on C5 equatorial; C10 on C9 equatorial; C17 on C18 equatorial; C8 on C9 equatorial; O12 on C11 axial; C13 on C11 equatorial; C5 on C18 equatorial; hydrogen bond O12-H···O15 1.96 Å,0.63
3,C1-O2-C3-O4 0°; O2-C3-C5-C6 -67°; C10-C11-O12-H32 72°; C10-C11-C13-N14 -75°; C13-N14-O15-H34 -177°; C3 on C5 equatorial; C10 on C9 equatorial; C17 on C18 equatorial; C8 on C9 equatorial; O12 on C11 axial; C13 on C11 equatorial; C5 on C18 equatorial; hydrogen bond O12-H···O15 1.95 Å,0.72
4,C1-O2-C3-O4 0°; O2-C3-C5-C6 120°; C10-C11-O12-H32 46°; C10-C11-C13-N14 60°; C13-N14-O15-H34 180°; C3 on C5 equatorial; C10 on C9 equatorial; C17 on C18 equatorial; C8 on C9 equatorial; O12 on C11 axial; C13 on C11 equatorial; C5 on C18 equatorial,2.44

## COC(=O)[C@H]1CCC[C@@H]2C[C@](O)(/C=N/O)CC[C@H]21

conformer,shape,ΔE (kcal/mol)
1,C1-O2-C3-O4 2°; O2-C3-C5-C6 -53°; C10-C11-O12-H32 178°; C10-C11-C13-N14 -119°; C13-N14-O15-H34 -180°,0.00
2,C1-O2-C3-O4 -2°; O2-C3-C5-C6 155°; C10-C11-O12-H32 176°; C10-C11-C13-N14 -118°; C13-N14-O15-H34 -179°,0.05
3,C1-O2-C3-O4 -2°; O2-C3-C5-C6 157°; C10-C11-O12-H32 -57°; C10-C11-C13-N14 -2°; C13-N14-O15-H34 180°,0.12
4,C1-O2-C3-O4 1°; O2-C3-C5-C6 -34°; C10-C11-O12-H32 177°; C10-C11-C13-N14 -121°; C13-N14-O15-H34 -179°,0.78
5,C1-O2-C3-O4 -1°; O2-C3-C5-C6 155°; C10-C11-O12-H32 168°; C10-C11-C13-N14 -11°; C13-N14-O15-H34 -179°,1.27

## COC(=O)[C@H]1CCC[C@H]2CCC[C@H](NC(=O)c3nc[nH]n3)[C@@H]21

conformer,shape,ΔE (kcal/mol)
1,C1-O2-C3-O4 -4°; O2-C3-C5-C6 102°; C12-C13-N14-C15 121°; C13-N14-C15-O16 -3°; N14-C15-C17-N18 1°,0.00
2,C1-O2-C3-O4 -4°; O2-C3-C5-C6 69°; C12-C13-N14-C15 135°; C13-N14-C15-O16 6°; N14-C15-C17-N18 0°,0.64
3,C1-O2-C3-O4 -5°; O2-C3-C5-C6 68°; C12-C13-N14-C15 135°; C13-N14-C15-O16 8°; N14-C15-C17-N18 -177°,2.01
4,C1-O2-C3-O4 1°; O2-C3-C5-C6 -98°; C12-C13-N14-C15 -61°; C13-N14-C15-O16 -5°; N14-C15-C17-N18 -4°,2.10
5,C1-O2-C3-O4 0°; O2-C3-C5-C6 177°; C12-C13-N14-C15 87°; C13-N14-C15-O16 4°; N14-C15-C17-N18 -179°,3.29